A distorted molecule, calculated positions (Å) and forces (eV/Å, ±0.009). Atoms in the order of the SMILES, hydrogens last

NCC(=S)Cc1ccco1

Energy above the relaxed shape: 5.054 eV

atom x y z Fx Fy Fz
N1 1.126 -0.401 -2.075 4.256 3.119 1.563
C2 1.512 -0.930 -0.695 -3.795 6.476 -1.556
C3 1.694 0.378 0.199 13.123 -12.462 -0.051
S4 3.188 0.362 1.153 -2.536 0.284 -1.872
C5 0.769 1.159 0.382 -13.621 12.492 0.566
C6 -0.774 0.646 0.701 5.219 2.317 -4.146
C7 -1.865 0.519 -0.127 1.871 -1.981 5.655
C8 -2.617 -0.353 0.796 -8.144 1.796 -8.355
C9 -1.993 -0.476 1.873 1.158 -4.953 8.206
O10 -0.780 0.030 1.858 0.637 0.914 -0.036
H11 2.081 -0.092 -2.534 -2.657 -0.829 0.929
H12 0.789 -1.125 -2.587 -1.094 -2.582 -1.987
H13 0.661 -1.460 -0.432 -1.425 -1.062 1.186
H14 2.318 -1.461 -0.737 4.741 -3.069 0.188
H15 0.969 2.002 1.106 -0.087 -0.922 -0.665
H16 0.561 1.744 -0.680 0.426 -1.235 2.038
H17 -1.993 0.817 -1.091 -0.425 0.739 -2.214
H18 -3.775 -0.532 0.430 3.195 -0.253 1.720
H19 -2.054 -1.184 2.754 -0.842 1.211 -1.170